## Conformers of CC(=O)C[C@H]1C(=O)N[C@H]1Cc1ccccc1, computed (gas phase, atoms numbered as in the SMILES, hydrogens last, from a machine-learned potential, ±0.1 kcal/mol)

conformer	shape	ΔE (kcal/mol)
1	C1-C2-C4-C5 -174°; C2-C4-C5-C6 -175°; N8-C9-C10-C11 -67°; C9-C10-C11-C12 92°	0.00
2	C1-C2-C4-C5 -179°; C2-C4-C5-C6 -176°; N8-C9-C10-C11 -66°; C9-C10-C11-C12 -82°	0.01
3	C1-C2-C4-C5 174°; C2-C4-C5-C6 168°; N8-C9-C10-C11 171°; C9-C10-C11-C12 49°	1.11
4	C1-C2-C4-C5 -177°; C2-C4-C5-C6 -172°; N8-C9-C10-C11 62°; C9-C10-C11-C12 -61°	1.15
5	C1-C2-C4-C5 -102°; C2-C4-C5-C6 80°; N8-C9-C10-C11 -66°; C9-C10-C11-C12 92°	1.62